Calculated tautomers (isolated molecules, 298.15 K, ±1.2 to 3 kJ/mol)

| tautomer A | tautomer B | ΔH (A to B) (kJ/mol) | ΔG (A to B) (kJ/mol) |
| --- | --- | --- | --- |
| O=C(N=c1[nH]nns1)C1CCCCCC1 | O=C(Nc1nnns1)C1CCCCCC1 | -40.1 | -40.8 |
| O=C(N=c1nn[nH]s1)C1CCCCCC1 | O=C(Nc1nnns1)C1CCCCCC1 | -61.5 | -64.3 |
| OC(N=c1nn[nH]s1)=C1CCCCCC1 | O=C(Nc1nnns1)C1CCCCCC1 | -170.0 | -167.1 |
| OC(Nc1nnns1)=C1CCCCCC1 | O=C(Nc1nnns1)C1CCCCCC1 | -89.6 | -88.7 |
| Sc1nnc[nH]1 | Sc1ncn[nH]1 | -24.7 | -24.7 |
| S=c1[nH]cn[nH]1 | Sc1ncn[nH]1 | 13.7 | 10.4 |
| Sc1nc[nH]n1 | Sc1ncn[nH]1 | 0.8 | -0.3 |
| S=c1nc[nH][nH]1 | Sc1ncn[nH]1 | -69.6 | -72.7 |
| O=NC(Br)CS | ON=C(Br)CS | -71.0 | -71.1 |
| C[Si](C)(C)c1ccccc1S(=O)(=O)N=c1nno[nH]1 | C[Si](C)(C)c1ccccc1S(=O)(=O)Nc1nnon1 | -74.1 | -72.9 |
| C=C(O)C=C(O)CC | CCC(O)=CC(C)=O | -78.2 | -79.7 |
| C=C(O)CC(=O)CC | CCC(O)=CC(C)=O | -54.3 | -55.7 |
| CC=C(O)CC(C)=O | CCC(O)=CC(C)=O | -48.6 | -47.7 |
| CCC(=O)C=C(C)O | CCC(O)=CC(C)=O | 2.3 | 0.6 |
| COC(=O)C=C(O)c1ccc(C(F)(F)F)cc1 | COC(=O)CC(=O)c1ccc(C(F)(F)F)cc1 | 11.3 | 8.1 |
| COC(O)=CC(=O)c1ccc(C(F)(F)F)cc1 | COC(=O)CC(=O)c1ccc(C(F)(F)F)cc1 | -28.5 | -33.4 |
| Cc1cnc(Cc2ccccc2)[nH]1 | Cc1c[nH]c(Cc2ccccc2)n1 | -2.6 | -2.4 |
| CC1=CNC(=Cc2ccccc2)N1 | Cc1c[nH]c(Cc2ccccc2)n1 | -91.0 | -91.6 |
| CC(O)=Cc1cccc(C)c1 | CC(=O)Cc1cccc(C)c1 | -30.1 | -33.3 |
| C=C(O)Cc1cccc(C)c1 | CC(=O)Cc1cccc(C)c1 | -47.7 | -50.5 |